Computed conformers (gas phase, atoms numbered as in the SMILES, hydrogens last, machine-learned potential, ±0.1 kcal/mol)

NC(=O)C[C@H]1NCCC[C@H]1F:

conformer,shape,ΔE (kcal/mol)
1,H12-N1-C2-O3 -180°; N1-C2-C4-C5 159°; C2-C4-C5-N6 169°; C4 on C5 equatorial; F11 on C10 axial,0.00
2,H12-N1-C2-O3 -5°; N1-C2-C4-C5 -175°; C2-C4-C5-N6 64°; C4 on C5 equatorial; F11 on C10 axial; hydrogen bond N6-H···O3 2.26 Å,0.09
3,H12-N1-C2-O3 166°; N1-C2-C4-C5 105°; C2-C4-C5-N6 -179°; C4 on C5 equatorial; F11 on C10 axial,0.90
4,H12-N1-C2-O3 -175°; N1-C2-C4-C5 -42°; C2-C4-C5-N6 71°; C4 on C5 axial; F11 on C10 equatorial; hydrogen bond N1-H···N6 2.06 Å,1.24
5,H12-N1-C2-O3 15°; N1-C2-C4-C5 47°; C2-C4-C5-N6 -63°; C4 on C5 equatorial; F11 on C10 axial; hydrogen bond N1-H···N6 2.11 Å,1.25

O/N=C(/CN[C@]12CCCCCN[C@H]1CCCC2)C1CCCC1:

conformer,shape,ΔE (kcal/mol)
1,H23-O1-N2-C3 -180°; N2-C3-C4-N5 112°; C3-C4-N5-C6 167°; C4-N5-C6-C7 -75°; N2-C3-C18-C19 -56°; N5 on C6 axial; C7 on C6 equatorial; N12 on C13 axial,0.00
2,H23-O1-N2-C3 179°; N2-C3-C4-N5 -8°; C3-C4-N5-C6 -98°; C4-N5-C6-C7 58°; N2-C3-C18-C19 69°; N5 on C6 axial; C7 on C6 equatorial; N12 on C13 axial,3.39
3,H23-O1-N2-C3 179°; N2-C3-C4-N5 6°; C3-C4-N5-C6 107°; C4-N5-C6-C7 -64°; N2-C3-C18-C19 -57°; N5 on C6 axial; C7 on C6 equatorial; N12 on C13 axial,5.21
4,H23-O1-N2-C3 180°; N2-C3-C4-N5 86°; C3-C4-N5-C6 -171°; C4-N5-C6-C7 73°; N2-C3-C18-C19 102°; N5 on C6 axial; C7 on C6 equatorial; N12 on C13 axial,7.38

O/N=C(/CN[C@]12CCCCCN[C@@H]1CCCC2)C1CCCC1:

conformer,shape,ΔE (kcal/mol)
1,H23-O1-N2-C3 178°; N2-C3-C4-N5 -106°; C3-C4-N5-C6 -175°; C4-N5-C6-C7 -48°; N2-C3-C18-C19 -153°; N5 on C6 axial; C7 on C6 equatorial; N12 on C13 equatorial,0.00
2,H23-O1-N2-C3 -177°; N2-C3-C4-N5 -6°; C3-C4-N5-C6 158°; C4-N5-C6-C7 -64°; N2-C3-C18-C19 -81°; N5 on C6 axial; C7 on C6 equatorial; N12 on C13 equatorial,0.90
3,H23-O1-N2-C3 -179°; N2-C3-C4-N5 118°; C3-C4-N5-C6 172°; C4-N5-C6-C7 -60°; N2-C3-C18-C19 56°; N5 on C6 axial; C7 on C6 equatorial; N12 on C13 equatorial,1.71
4,H23-O1-N2-C3 178°; N2-C3-C4-N5 -116°; C3-C4-N5-C6 85°; C4-N5-C6-C7 -74°; N2-C3-C18-C19 -168°; N5 on C6 axial; C7 on C6 equatorial; N12 on C13 equatorial,3.38
5,H23-O1-N2-C3 180°; N2-C3-C4-N5 -26°; C3-C4-N5-C6 -89°; C4-N5-C6-C7 -49°; N2-C3-C18-C19 -129°; N5 on C6 axial; C7 on C6 equatorial; N12 on C13 equatorial,4.14

O/N=C(\CN[C@]12CCCCCN[C@H]1CCCC2)C1CCCC1:

conformer,shape,ΔE (kcal/mol)
1,H23-O1-N2-C3 -178°; N2-C3-C4-N5 -75°; C3-C4-N5-C6 172°; C4-N5-C6-C7 -66°; N2-C3-C18-C19 -125°; N5 on C6 axial; C7 on C6 equatorial; N12 on C13 axial,0.00
2,H23-O1-N2-C3 -23°; N2-C3-C4-N5 53°; C3-C4-N5-C6 175°; C4-N5-C6-C7 -65°; N2-C3-C18-C19 -118°; N5 on C6 axial; C7 on C6 equatorial; N12 on C13 axial; hydrogen bond O1-H···N5 1.82 Å,1.26
3,H23-O1-N2-C3 -178°; N2-C3-C4-N5 -76°; C3-C4-N5-C6 -175°; C4-N5-C6-C7 -65°; N2-C3-C18-C19 -118°; N5 on C6 axial; C7 on C6 equatorial; N12 on C13 axial,3.16
4,H23-O1-N2-C3 180°; N2-C3-C4-N5 -120°; C3-C4-N5-C6 76°; C4-N5-C6-C7 -62°; N2-C3-C18-C19 14°; N5 on C6 axial; C7 on C6 equatorial; N12 on C13 axial,3.25
5,H23-O1-N2-C3 -179°; N2-C3-C4-N5 -74°; C3-C4-N5-C6 -177°; C4-N5-C6-C7 69°; N2-C3-C18-C19 3°; N5 on C6 axial; C7 on C6 equatorial; N12 on C13 axial,3.27

O/N=C(\CN[C@]12CCCCCN[C@@H]1CCCC2)C1CCCC1:

conformer,shape,ΔE (kcal/mol)
1,H23-O1-N2-C3 -180°; N2-C3-C4-N5 -78°; C3-C4-N5-C6 -173°; C4-N5-C6-C7 -49°; N2-C3-C18-C19 -107°; N5 on C6 axial; C7 on C6 equatorial; N12 on C13 equatorial,0.00
2,H23-O1-N2-C3 179°; N2-C3-C4-N5 -171°; C3-C4-N5-C6 -177°; C4-N5-C6-C7 -51°; N2-C3-C18-C19 -108°; N5 on C6 axial; C7 on C6 equatorial; N12 on C13 equatorial; hydrogen bond N5-H···N12 2.29 Å,0.78
3,H23-O1-N2-C3 25°; N2-C3-C4-N5 -53°; C3-C4-N5-C6 -84°; C4-N5-C6-C7 -48°; N2-C3-C18-C19 -107°; N5 on C6 axial; C7 on C6 equatorial; N12 on C13 equatorial; hydrogen bond O1-H···N5 1.83 Å; hydrogen bond N5-H···N12 2.23 Å,1.23
4,H23-O1-N2-C3 -179°; N2-C3-C4-N5 -102°; C3-C4-N5-C6 -173°; C4-N5-C6-C7 -49°; N2-C3-C18-C19 -37°; N5 on C6 axial; C7 on C6 equatorial; N12 on C13 equatorial,1.47
5,H23-O1-N2-C3 178°; N2-C3-C4-N5 88°; C3-C4-N5-C6 -170°; C4-N5-C6-C7 -47°; N2-C3-C18-C19 -117°; N5 on C6 axial; C7 on C6 equatorial; N12 on C13 equatorial; hydrogen bond N5-H···N12 2.29 Å,1.85

C#Cc1cn(COc2onc(Cl)c2Cl)cc1C(=O)O:

conformer,shape,ΔE (kcal/mol)
1,C4-N5-C6-O7 -78°; N5-C6-O7-C8 -66°; C6-O7-C8-O9 -47°; C15-C16-C17-O18 -180°; C16-C17-O19-H25 -180°,0.00
2,C4-N5-C6-O7 90°; N5-C6-O7-C8 -63°; C6-O7-C8-O9 -51°; C15-C16-C17-O18 -1°; C16-C17-O19-H25 -180°,0.01
3,C4-N5-C6-O7 -93°; N5-C6-O7-C8 68°; C6-O7-C8-O9 38°; C15-C16-C17-O18 -1°; C16-C17-O19-H25 180°,0.03
4,C4-N5-C6-O7 98°; N5-C6-O7-C8 -68°; C6-O7-C8-O9 -32°; C15-C16-C17-O18 -178°; C16-C17-O19-H25 -180°,0.14
5,C4-N5-C6-O7 -76°; N5-C6-O7-C8 -61°; C6-O7-C8-O9 -64°; C15-C16-C17-O18 0°; C16-C17-O19-H25 180°,0.16